# Calculated proton affinities (isolated molecules, 298.15 K, ±0.5 kcal/mol)

## CS(=O)COc1ccccc1

ion formed: atom, proton affinity (kcal/mol)
CS(=[OH+])COc1ccccc1: O, 212.9

## CS(=O)CS(C)(=O)=O

CS(=[OH+])CS(C)(=O)=O: O, 209.7

## CS(=O)CS(C)=O

CS(=O)CS(C)=[OH+]: O, 216.6

## CS(=O)C[SiH3]

CS(=[OH+])C[SiH3]: O, 213.0

## CS(=O)C[Si](C)(C)C

CS(=[OH+])C[Si](C)(C)C: O, 218.5

## CS(=O)Cc1ccc(C#N)cc1

CS(=[OH+])Cc1ccc(C#N)cc1: O, 208.6
CS(=O)Cc1ccc(C#[NH+])cc1: N, 196.0